## Binding of pairs of molecules (calculated, gas phase, best geometry found, against the relaxed molecules far apart, from a machine-learned potential, ±0.4 kJ/mol)

pair: energy gained on contact (kJ/mol) | closest contact
C=C(C)/C=C/Br with furan, c1ccoc1: 16 | H···O 2.71 Å
CSCOC=O with acetone, CC(C)=O: 28 | H···O 2.36 Å
hydrogen cyanide, C#N with dimethyl ether, COC: 25 | H···O 1.97 Å
[SiH3]C1=CCCC1 with acetamide, CC(N)=O: 18 | H···O 2.47 Å
[SiH3][C@@H]1CN1 with uracil, O=c1cc[nH]c(=O)[nH]1: 53 | N···H 1.83 Å
ethanol, CCO with acetonitrile, CC#N: 21 | H···N 2.07 Å

22
C=C(C)/C=C/Br and c1ccoc1, energy gained on contact 16 kJ/mol
C 1.305 -1.315 -2.342
C 0.832 -0.250 -1.677
C 1.661 0.496 -0.675
C -0.536 0.197 -1.927
C -1.095 1.227 -1.290
Br -2.878 1.749 -1.589
H 2.312 -1.674 -2.182
H 0.692 -1.843 -3.058
H 1.777 1.540 -0.969
H 1.187 0.481 0.307
H 2.650 0.052 -0.588
H -1.114 -0.355 -2.658
H -0.601 1.823 -0.539
C -1.356 0.540 2.074
C -1.308 -0.783 1.525
C -0.155 -1.333 1.973
O 0.523 -0.454 2.760
C -0.225 0.680 2.808
H -2.126 1.278 1.936
H -2.031 -1.248 0.879
H 0.311 -2.289 1.829
H 0.175 1.481 3.402

22
CSCOC=O and CC(C)=O, energy gained on contact 28 kJ/mol
C -2.552 -2.012 -0.146
S -1.252 -3.192 0.266
C 0.151 -2.121 0.074
O 0.357 -1.837 -1.331
C 1.274 -0.911 -1.592
O 1.946 -0.329 -0.780
H -3.499 -2.517 0.027
H -2.480 -1.132 0.488
H -2.484 -1.724 -1.191
H -0.008 -1.183 0.598
H 1.028 -2.630 0.467
H 1.335 -0.752 -2.672
C 1.026 1.616 1.728
C 0.089 1.690 0.555
C 0.466 2.638 -0.550
O -0.908 0.999 0.490
H 0.550 1.098 2.556
H 1.910 1.061 1.412
H 1.349 2.609 2.037
H 0.455 3.662 -0.174
H -0.232 2.544 -1.377
H 1.480 2.421 -0.884

12
C#N and COC, energy gained on contact 25 kJ/mol
C -0.121 -1.914 2.182
N -0.229 -2.697 3.022
H -0.025 -1.184 1.396
C -1.123 0.665 -0.645
O 0.052 0.141 -0.064
C 1.208 0.569 -0.751
H -1.967 0.288 -0.074
H -1.121 1.758 -0.608
H -1.220 0.346 -1.686
H 2.067 0.132 -0.251
H 1.292 1.659 -0.729
H 1.187 0.237 -1.792